# Bond strengths, computed (gas phase, 298.15 K, ±0.02 eV)

## CC(=O)CN=CCCl

bond	radicals formed	bond dissociation enthalpy (eV)
C-C	methyl radical, [CH3] + O=[C]CN=CCCl	3.715
C-C	acetyl radical, C[C]=O + [CH2]N=CCCl	3.051
C-N	[CH2]C(C)=O + [N]=CCCl	3.031
C-C	[CH]=NCC(C)=O + [CH2]Cl	3.819
C-Cl	[CH2]C=NCC(C)=O + chlorine atom, [Cl]	3.099
C-H	[CH2]C(=O)CN=CCCl + hydrogen atom, [H]	4.157
C-H	CC(=O)[CH]N=CCCl + hydrogen atom, [H]	3.541
C-H	CC(=O)CN=[C]CCl + hydrogen atom, [H]	4.324
C-H	CC(=O)CN=C[CH]Cl + hydrogen atom, [H]	3.760

## CC(=O)CN=CCF

bond	radicals formed	bond dissociation enthalpy (eV)
C-C	methyl radical, [CH3] + O=[C]CN=CCF	3.711
C-C	acetyl radical, C[C]=O + [CH2]N=CCF	3.052
C-N	[CH2]C(C)=O + [N]=CCF	3.013
C-C	[CH]=NCC(C)=O + [CH2]F	3.920
C-F	[CH2]C=NCC(C)=O + fluorine atom, [F]	4.277
C-H	[CH2]C(=O)CN=CCF + hydrogen atom, [H]	4.204
C-H	CC(=O)[CH]N=CCF + hydrogen atom, [H]	3.542
C-H	CC(=O)CN=[C]CF + hydrogen atom, [H]	4.254
C-H	CC(=O)CN=C[CH]F + hydrogen atom, [H]	3.772

## CC(=O)CN=CCS

bond	radicals formed	bond dissociation enthalpy (eV)
C-C	methyl radical, [CH3] + O=[C]CN=CCS	3.696
C-C	acetyl radical, C[C]=O + [CH2]N=CCS	3.060
C-N	[CH2]C(C)=O + [N]=CCS	3.013
C-C	[CH]=NCC(C)=O + [CH2]S	3.680
C-S	[CH2]C=NCC(C)=O + sulfanyl radical, [SH]	2.748
C-H	[CH2]C(=O)CN=CCS + hydrogen atom, [H]	4.155
C-H	CC(=O)[CH]N=CCS + hydrogen atom, [H]	3.525
C-H	CC(=O)CN=[C]CS + hydrogen atom, [H]	4.289
C-H	CC(=O)CN=C[CH]S + hydrogen atom, [H]	3.653
S-H	CC(=O)CN=CC[S] + hydrogen atom, [H]	3.806

## CC(=O)NCC=NCF

bond	radicals formed	bond dissociation enthalpy (eV)
C-C	methyl radical, [CH3] + O=[C]NCC=NCF	3.853
C-N	acetyl radical, C[C]=O + [NH]CC=NCF	4.234
C-N	CC([NH])=O + [CH2]C=NCF	3.734
C-C	[CH2]NC(C)=O + [CH]=NCF	3.825
C-N	CC(=O)NCC=[N] + [CH2]F	3.614
C-F	[CH2]N=CCNC(C)=O + fluorine atom, [F]	4.561
C-H	[CH2]C(=O)NCC=NCF + hydrogen atom, [H]	4.270
N-H	CC(=O)[N]CC=NCF + hydrogen atom, [H]	4.736
C-H	CC(=O)N[CH]C=NCF + hydrogen atom, [H]	3.444
C-H	CC(=O)NC[C]=NCF + hydrogen atom, [H]	4.416
C-H	CC(=O)NCC=N[CH]F + hydrogen atom, [H]	3.757

## CC(=O)NCC=NCO

bond	radicals formed	bond dissociation enthalpy (eV)
C-C	methyl radical, [CH3] + O=[C]NCC=NCO	3.842
C-N	acetyl radical, C[C]=O + [NH]CC=NCO	4.244
C-N	CC([NH])=O + [CH2]C=NCO	3.739
C-C	[CH2]NC(C)=O + [CH]=NCO	3.733
C-N	CC(=O)NCC=[N] + [CH2]O	3.350
C-O	[CH2]N=CCNC(C)=O + hydroxyl radical, [OH]	3.713
C-H	[CH2]C(=O)NCC=NCO + hydrogen atom, [H]	4.270
N-H	CC(=O)[N]CC=NCO + hydrogen atom, [H]	4.827
C-H	CC(=O)N[CH]C=NCO + hydrogen atom, [H]	3.457
C-H	CC(=O)NC[C]=NCO + hydrogen atom, [H]	4.313
C-H	CC(=O)NCC=N[CH]O + hydrogen atom, [H]	3.500
O-H	CC(=O)NCC=NC[O] + hydrogen atom, [H]	4.517

## CC(=O)NCC=NCS

bond	radicals formed	bond dissociation enthalpy (eV)
C-C	methyl radical, [CH3] + O=[C]NCC=NCS	3.856
C-N	acetyl radical, C[C]=O + [NH]CC=NCS	4.241
C-N	CC([NH])=O + [CH2]C=NCS	3.712
C-C	[CH2]NC(C)=O + [CH]=NCS	3.737
C-N	CC(=O)NCC=[N] + [CH2]S	3.069
C-S	[CH2]N=CCNC(C)=O + sulfanyl radical, [SH]	2.726
C-H	[CH2]C(=O)NCC=NCS + hydrogen atom, [H]	4.269
N-H	CC(=O)[N]CC=NCS + hydrogen atom, [H]	4.810
C-H	CC(=O)N[CH]C=NCS + hydrogen atom, [H]	3.418
C-H	CC(=O)NC[C]=NCS + hydrogen atom, [H]	4.319
C-H	CC(=O)NCC=N[CH]S + hydrogen atom, [H]	3.602
S-H	CC(=O)NCC=NC[S] + hydrogen atom, [H]	3.787